# Conformers of COC(=O)c1c(C(=O)C(C)=O)nnc2nc(Cl)ncc12, calculated (gas phase, atoms numbered as in the SMILES, hydrogens last, ±0.4 kJ/mol)

conformer: shape, ΔE (kJ/mol)
- 1: C1-O2-C3-O4 2°; O2-C3-C5-C6 151°; C5-C6-C7-O8 127°; C6-C7-C9-C10 172°, 0.00
- 2: C1-O2-C3-O4 -6°; O2-C3-C5-C6 -31°; C5-C6-C7-O8 127°; C6-C7-C9-C10 -179°, 0.04
- 3: C1-O2-C3-O4 -7°; O2-C3-C5-C6 -53°; C5-C6-C7-O8 -31°; C6-C7-C9-C10 136°, 1.22
- 4: C1-O2-C3-O4 -5°; O2-C3-C5-C6 -114°; C5-C6-C7-O8 27°; C6-C7-C9-C10 -139°, 6.92